Geometry and vibrations (calculated, gas phase, Å, at the energy minimum):

C[C@H](C#N)CC(=O)O, C5H7NO2:

15
C[C@H](C#N)CC(=O)O C5H7NO2
H 2.2149 1.2211 -0.7179
H -0.2290 1.5449 -0.3784
C -0.6254 -0.3347 0.5605
O -1.8856 -2.0533 -0.4414
H -0.0939 -1.1416 1.0642
N 0.9716 2.0270 2.4793
C 0.3121 0.8289 0.2408
H -2.3144 -2.3162 -1.2658
H -1.4237 -0.0193 1.2341
C -1.2842 -0.8742 -0.6799
C 0.6767 1.5098 1.4880
H 2.1301 -0.3363 0.1066
O -1.3073 -0.3312 -1.7527
H 1.2886 -0.0988 -1.4376
C 1.5696 0.3738 -0.4998

Vibrational wavenumbers, cm⁻¹: 51, 84, 134, 197, 226, 282, 335, 421, 518, 539, 566, 638, 664, 844, 895, 910, 965, 1080, 1119, 1158, 1171, 1255, 1290, 1350, 1353, 1416, 1436, 1468, 1506, 1514, 1818, 2293, 3054, 3064, 3080, 3114, 3136, 3150, 3769
Zero-point energy: 74.1 kcal/mol
Entropy at 298.15 K (vibrations below 60 cm^-1 counted as 60): 380.5 J/(mol K)
Rotational constants (GHz): 4.390, 1.118, 0.992

C[C@H](C#N)CCl, C4H6ClN:

12
C[C@H](C#N)CCl C4H6ClN
H -1.2706 -0.9990 -1.4752
Cl 0.7386 -1.0606 2.1873
H 0.4933 -1.0467 -1.4184
C -0.4028 0.2301 0.0778
C -0.4100 -1.0107 -0.8113
N -0.3335 2.4052 -1.3893
H -1.3122 0.2582 0.6799
C -0.3799 1.4484 -0.7414
C 0.7975 0.2821 1.0208
H 1.7285 0.1931 0.4677
H 0.8039 1.2030 1.5948
H -0.4530 -1.9030 -0.1928

Vibrational wavenumbers, cm⁻¹: 98, 146, 206, 235, 292, 376, 507, 546, 789, 823, 893, 946, 1075, 1102, 1150, 1239, 1290, 1354, 1360, 1421, 1490, 1508, 1509, 2291, 3056, 3071, 3096, 3139, 3154, 3161
Zero-point energy: 59.1 kcal/mol
Entropy at 298.15 K (vibrations below 60 cm^-1 counted as 60): 344.5 J/(mol K)
Rotational constants (GHz): 6.669, 1.478, 1.265

C[C@H](C#N)Cc1ccc(F)cc1, C10H10FN:

22
C[C@H](C#N)Cc1ccc(F)cc1 C10H10FN
C -1.6134 -0.0447 0.9256
C -0.6662 0.9795 0.2760
H -3.3993 1.1365 0.7021
C 0.5016 0.3463 -0.4275
H 1.3905 -0.9097 -3.4735
N -0.3501 -1.3267 2.8350
C 1.4549 -0.6336 -2.4318
F 3.6400 -1.4845 -2.3519
H -0.5102 0.2016 -2.3149
H -3.5240 -0.1044 1.9561
H 1.7798 0.3342 1.2972
C 1.6876 0.0703 0.2524
H -1.9051 -0.7746 0.1675
H 3.6759 -0.7687 0.1262
C 2.6136 -0.8894 -1.7223
C -0.9094 -0.7819 1.9816
H -2.5845 1.3591 2.2546
C -2.8608 0.6260 1.4985
H -0.3196 1.6695 1.0468
C 2.7533 -0.5498 -0.3897
H -1.2559 1.5582 -0.4366
C 0.4013 -0.0131 -1.7713

Vibrational wavenumbers, cm⁻¹: 34, 62, 72, 144, 214, 218, 253, 285, 317, 378, 421, 427, 493, 532, 544, 590, 646, 721, 778, 787, 830, 849, 863, 916, 950, 960, 977, 1035, 1061, 1106, 1117, 1151, 1179, 1204, 1237, 1267, 1308, 1321, 1337, 1364, 1372, 1419, 1451, 1491, 1504, 1509, 1554, 1644, 1661, 2289, 3045, 3049, 3057, 3098, 3131, 3139, 3173, 3189, 3216, 3219
Zero-point energy: 110.3 kcal/mol
Entropy at 298.15 K (vibrations below 60 cm^-1 counted as 60): 436.0 J/(mol K)
Rotational constants (GHz): 2.109, 0.495, 0.434